Enthalpies of isomers, calculated (isolated molecules, 298.15 K)

C7H7NO3 (±0.2 kcal/mol)

| isomer | enthalpy above the lowest of these (kcal/mol) |
| --- | --- |
| CC(=O)[C@@H]1C[C@@H](C#N)OC1=O | 0.0 |
| CC(=O)[C@@H]1C[C@H](C#N)OC1=O | 1.2 |

C10H13NS (±0.2 kcal/mol)

| isomer | enthalpy above the lowest of these (kcal/mol) |
| --- | --- |
| C(=N\Cc1cccs1)/C1CCC1 | 0.0 |
| C(=N/Cc1cccs1)/C1CCC1 | 2.6 |

C11H18BN5O5S2 (±0.3 kcal/mol)

| isomer | enthalpy above the lowest of these (kcal/mol) |
| --- | --- |
| COB(O)[C@@H]1CS[C@@H]2CN[C@@H](C(=O)CS(=O)(=O)c3nnn[nH]3)C[C@H]21 | 0.0 |
| COB(O)[C@@H]1CS[C@@H]2CN[C@@H](C(=O)CS(=O)(=O)c3nnn[nH]3)C[C@@H]21 | 0.4 |
| COB(O)[C@@H]1CS[C@@H]2CN[C@H](C(=O)CS(=O)(=O)c3nnn[nH]3)C[C@H]21 | 1.6 |
| COB(O)[C@@H]1CS[C@H]2CN[C@@H](C(=O)CS(=O)(=O)c3nnn[nH]3)C[C@@H]21 | 8.5 |

C18H30N2O (±0.3 kcal/mol)

| isomer | enthalpy above the lowest of these (kcal/mol) |
| --- | --- |
| C[C@@H]1CC[C@@H](CN(c2ccccc2)C(C)(C)C)[C@H](NO)C1 | 0.0 |
| C[C@@H]1CC[C@H](CN(c2ccccc2)C(C)(C)C)[C@H](NO)C1 | 1.4 |
| C[C@@H]1CC[C@@H](CN(c2ccccc2)C(C)(C)C)[C@@H](NO)C1 | 2.3 |
| C[C@@H]1CC[C@H](CN(c2ccccc2)C(C)(C)C)[C@@H](NO)C1 | 2.5 |

C15H22N4O3 (±0.3 kcal/mol)

| isomer | enthalpy above the lowest of these (kcal/mol) |
| --- | --- |
| NCc1cnc(/C=N/[C@@H]2NC[C@@H]3CCO[C@@]34CCC[C@H]4O2)o1 | 0.0 |
| NCc1cnc(/C=N/[C@@H]2NC[C@@H]3CCO[C@@]34CCC[C@@H]4O2)o1 | 2.6 |
| NCc1cnc(/C=N/[C@@H]2NC[C@H]3CCO[C@@]34CCC[C@H]4O2)o1 | 5.3 |
| NCc1cnc(/C=N/[C@@H]2NC[C@H]3CCO[C@@]34CCC[C@@H]4O2)o1 | 20.4 |

C12H11N3O4 (±0.8 kcal/mol)

| isomer | enthalpy above the lowest of these (kcal/mol) |
| --- | --- |
| CC(=O)c1ccccc1C[C@@H](C(=O)O)c1nnno1 | 0.0 |
| CCc1cc(OC(=O)c2ocnc2C)nnc1C=O | 1.3 |
| O=C(Oc1cnncn1)c1ccccc1OCCO | 6.1 |
| C#CNC(=O)c1cc(O)cc(NC(=O)C/C=N\O)c1 | 31.6 |

C12H13NO (±0.2 kcal/mol)

| isomer | enthalpy above the lowest of these (kcal/mol) |
| --- | --- |
| N#Cc1ccc(/C=C/CCCO)cc1 | 0.0 |
| N#Cc1ccc(/C=C\CCCO)cc1 | 1.6 |

C8H13ClO2 (±0.2 kcal/mol)

| isomer | enthalpy above the lowest of these (kcal/mol) |
| --- | --- |
| CC(C)/C=C/C(=O)OCCCl | 0.0 |
| CC(C)/C=C\C(=O)OCCCl | 1.9 |